**Enthalpies of isomers (computed, gas phase, 298.15 K)**

C17H31N3O2 (±0.3 kcal/mol):

isomer	ΔH relative to the lowest isomer listed (kcal/mol)
O/N=C/[C@]1(CC[C@@]23CCNCCC[C@H]2CCN3)CCCCO1	0.0
O/N=C/[C@]1(CC[C@]23CCNCCC[C@@H]2CCN3)CCCCO1	0.1
O/N=C/[C@]1(CC[C@@]23CCNCCC[C@@H]2CCN3)CCCCO1	1.4
O/N=C/[C@]1(CC[C@]23CCNCCC[C@H]2CCN3)CCCCO1	2.5

C3H4ClF3 (±0.3 kcal/mol):

isomer	ΔH relative to the lowest isomer listed (kcal/mol)
FC(F)(F)CCCl	0.0
C[C@H](Cl)C(F)(F)F	0.8
FC(F)C[C@H](F)Cl	12.2
FC(F)[C@H](F)CCl	16.0

C4H9FN2 (±0.17 kcal/mol):

isomer	ΔH relative to the lowest isomer listed (kcal/mol)
C/N=C(\N)CCF	0.0
C/N=C(/N)CCF	2.7

C7H9O5P (±0.6 kcal/mol):

isomer	ΔH relative to the lowest isomer listed (kcal/mol)
O=P(O)(O)Oc1cccc(CO)c1	0.0
COc1ccc(OP(=O)(O)O)cc1	6.7
COP(=O)(OC)c1ccc(C=O)o1	56.3

C8H16N2O2S4 (±0.3 kcal/mol):

isomer	ΔH relative to the lowest isomer listed (kcal/mol)
O=S(=O)(N[C@H]1CNCSC1)[C@@]1(S)CCCS1	0.0
O=S(=O)(N[C@H]1CNCSC1)[C@]1(S)CCCS1	0.3

C15H22N4O (±0.3 kcal/mol):

isomer	ΔH relative to the lowest isomer listed (kcal/mol)
C(=N\[C@H]1CCc2nc[nH]c2C1)/[C@H]1C[C@H]2CCO[C@@H]2CN1	0.0
C(=N/[C@H]1CCc2nc[nH]c2C1)/[C@@H]1C[C@H]2CCO[C@H]2CN1	3.4
C(=N/[C@H]1CCc2nc[nH]c2C1)/[C@H]1C[C@@H]2CCO[C@@H]2CN1	5.3
C(=N/[C@H]1CCc2nc[nH]c2C1)/[C@@H]1C[C@H]2CCO[C@@H]2CN1	5.4

C14H14F4 (±0.3 kcal/mol):

isomer	ΔH relative to the lowest isomer listed (kcal/mol)
C=C[C@H](F)C[C@H](C=C)c1ccc(C(F)(F)F)cc1	0.0
C=C[C@H](F)C[C@@H](C=C)c1ccc(C(F)(F)F)cc1	0.2

C18H20 (±0.3 kcal/mol):

isomer	ΔH relative to the lowest isomer listed (kcal/mol)
c1ccc([C@@H]2CC[C@@H](c3ccccc3)CC2)cc1	0.0
c1ccc([C@@H]2CC[C@H](c3ccccc3)CC2)cc1	2.5